Bonds broken and formed, calculated (gas phase, 298.15 K, bond dissociation enthalpies in kcal/mol, ±0.6 kcal/mol)

O=C(O)CCC(=NO)c1ccncc1 + CCl (chloromethane) → COC(=O)CCC(=NO)c1ccncc1 + Cl (hydrogen chloride); broken O-H in O=C(O)CCC(=NO)c1ccncc1 110.2, C-Cl in CCl (chloromethane) 83.6; formed O-C in COC(=O)CCC(=NO)c1ccncc1 88.3, H-Cl in Cl (hydrogen chloride) 103.0; ΔH 193.8 - 191.3 = 2.5 kcal/mol